Computed conformers of C#C/C=N\OC(=O)Cc1ccccc1 (gas phase, atoms numbered as in the SMILES, hydrogens last, ±0.004 eV):

conformer: shape | energy above the lowest (eV)
1: C3-N4-O5-C6 -177°; N4-O5-C6-O7 -3°; O5-C6-C8-C9 -77°; C6-C8-C9-C10 -94° | 0.000
2: C3-N4-O5-C6 -178°; N4-O5-C6-O7 -4°; O5-C6-C8-C9 -80°; C6-C8-C9-C10 -89° | 0.000
3: C3-N4-O5-C6 -174°; N4-O5-C6-O7 0°; O5-C6-C8-C9 -72°; C6-C8-C9-C10 -79° | 0.005
4: C3-N4-O5-C6 175°; N4-O5-C6-O7 177°; O5-C6-C8-C9 -75°; C6-C8-C9-C10 121° | 0.020